Calculated positions (Å), a relaxed molecule. Atoms in the order of the SMILES, hydrogens last

C=C[C@H]([SiH3])O/C=C/C:

C1: at (-1.81, 1.57, 0.67)
C2: at (-1.49, 0.50, -0.06)
C3: at (-0.29, 0.43, -0.96)
Si4: at (-0.77, 0.91, -2.73)
O5: at (0.24, -0.89, -1.06)
C6: at (0.91, -1.36, 0.03)
C7: at (1.14, -0.75, 1.19)
C8: at (1.92, -1.42, 2.28)
H9: at (-2.73, 1.60, 1.25)
H10: at (-1.18, 2.45, 0.70)
H11: at (-2.13, -0.37, -0.08)
H12: at (0.48, 1.12, -0.61)
H13: at (-1.85, 0.02, -3.20)
H14: at (0.40, 0.78, -3.62)
H15: at (-1.25, 2.30, -2.72)
H16: at (1.28, -2.36, -0.17)
H17: at (0.75, 0.24, 1.38)
H18: at (2.80, -0.83, 2.55)
H19: at (2.25, -2.41, 1.98)
H20: at (1.32, -1.52, 3.19)

C3 [C@H]: H12, Si4, O5 anticlockwise seen from C2
C6=C7 E: O5 and C8 on opposite sides